Geometry (calculated, isolated molecules, Å, at the energy minimum)

27
C8H16N2S
H -2.841 1.200 -1.172
N 1.875 -0.898 -1.317
C -1.101 -0.057 -1.476
C -0.489 0.804 0.944
C -2.569 0.143 -1.168
C -0.540 -1.487 -1.317
C 0.387 1.862 1.603
H -1.519 1.166 0.955
H -2.826 -0.275 -0.194
H -1.183 -2.114 -0.699
H 0.357 2.757 0.978
H -0.873 0.333 -2.467
C 0.661 -0.927 -0.523
H -0.276 -2.013 -2.232
H 2.230 -1.836 -1.458
H 2.587 -0.372 -0.822
H 1.850 0.721 2.423
C -0.033 0.465 -0.470
H -3.183 -0.361 -1.916
S -0.501 -0.765 1.888
H 0.685 -2.585 0.892
C 0.814 -1.502 0.884
H -0.042 2.122 2.577
H 2.369 2.188 1.968
N 1.777 1.416 1.690
H 0.590 1.269 -0.860
H 1.794 -1.253 1.288
SMILES: C[C@@H]1C[C@]2(N)CS[C@@H](CN)[C@H]12

34
C11H21NO
H 2.726 -1.977 0.887
H 3.236 -0.706 3.310
H 2.437 0.147 -1.986
C 3.017 0.066 2.571
H -0.925 -0.752 0.728
H -2.666 1.850 0.278
C -2.542 -1.226 -1.291
H 0.963 -2.178 1.031
C 1.769 -1.460 0.898
H -0.042 1.986 -0.262
C -1.759 0.975 -2.147
C 0.006 1.170 0.458
C 1.556 -0.530 -0.316
H -0.442 1.507 1.393
O 0.283 -0.680 -0.945
H 2.680 -1.443 -1.709
H -2.734 -1.841 -0.410
H 2.967 1.026 3.086
H 0.888 -0.258 2.545
H -2.692 1.064 -2.705
H -3.481 -1.111 -1.834
H -1.017 0.506 -2.790
N 2.620 -0.537 -1.261
H -1.835 -1.755 -1.928
H 2.186 1.477 0.475
C 1.722 -0.228 1.841
H 3.848 0.104 1.865
H -3.962 0.923 -0.478
C 1.441 0.698 0.629
C -2.996 0.843 0.022
H -1.422 1.984 -1.909
H -3.142 0.285 0.948
C -0.695 -0.070 -0.106
C -1.991 0.141 -0.890
SMILES: C[C@@H]1C[C@@]2(N)O[C@H](C(C)(C)C)C[C@@H]12

40
C13H21N5O
H 1.324 -0.062 3.335
C -3.313 2.261 0.250
H 1.776 0.375 -2.673
C -1.317 1.094 -0.299
H -1.718 3.965 1.380
C 2.358 -2.147 -0.270
C 0.470 -0.686 -0.319
H -1.352 1.495 -1.324
C -1.216 3.295 0.682
C 0.156 0.303 1.566
H -1.254 -1.309 0.963
H -1.169 3.793 -0.300
C 1.426 0.456 2.380
H 2.106 1.453 -0.618
N 1.161 -5.497 -0.679
H 1.602 1.511 2.596
C -0.185 -1.136 1.024
C 0.153 0.755 0.062
C 1.063 1.492 -0.917
N 1.922 -0.956 -0.183
H 0.293 -1.978 1.522
H -0.893 -5.131 -1.095
H -1.933 0.196 -0.306
H -0.198 3.135 1.035
C 1.634 -3.406 -0.473
H -3.786 2.927 0.971
H 2.303 0.068 1.869
N 2.180 -4.580 -0.423
H 0.180 1.093 -2.909
H 0.510 -1.471 -2.234
H -0.674 0.753 2.104
C 0.825 0.595 -2.188
C 0.101 -4.791 -0.868
N 0.142 -0.676 -1.730
H 0.779 2.523 -1.113
H 3.428 -2.315 -0.184
O 0.307 -3.461 -0.758
N -1.932 2.035 0.629
H -3.405 2.714 -0.750
H -3.853 1.316 0.246
SMILES: C[C@@H]1C[C@@]2(/N=C\c3nnco3)NCC[C@]12CN(C)C

45
C16H21N7O
C 3.892 0.364 -3.334
O 1.463 -2.957 -2.456
H -1.077 -0.248 3.989
C 2.884 -0.540 -2.942
C 3.188 1.988 -1.912
N -2.724 -2.274 -0.427
N 0.924 -0.923 -1.533
H -1.580 2.308 1.307
H 0.334 -1.847 1.031
H 2.795 4.708 -0.160
C -0.597 -0.884 3.248
H -0.858 -3.050 1.530
C 0.709 -2.255 -1.815
H -0.789 1.564 2.685
H -2.088 -0.758 -1.858
C 1.313 1.688 -0.397
H 2.824 -1.518 -3.384
C -1.392 -0.999 1.957
H -2.418 -1.319 2.190
H 4.597 0.046 -4.093
C 1.986 -0.140 -1.982
H 0.398 -0.486 3.046
C -2.406 0.187 0.123
H -2.957 0.854 3.442
N 4.060 1.579 -2.869
H -2.936 -2.793 -1.272
N 3.396 3.249 -1.448
C -2.134 -0.975 -0.799
H -0.484 -1.874 3.687
C -1.627 1.466 1.999
H 0.260 -0.476 -0.924
H 0.942 3.388 0.849
N -0.486 -2.753 -1.319
H 0.516 1.106 0.053
H -2.348 1.118 -0.444
C 1.545 2.958 0.062
N -2.851 1.598 2.766
C 2.137 1.167 -1.421
H -3.429 0.088 0.511
H -0.479 -3.761 -1.304
H -3.671 1.602 2.178
C -1.279 -2.094 -0.328
C 2.600 3.700 -0.507
N -1.418 0.260 1.196
C -0.736 -2.063 1.078
SMILES: C[C@@H]1C[C@@]2(NC(=O)Nc3ccnc4ncccc34)N[C@H]2CN1CN

45
C16H21N7O
H 2.805 -1.554 2.921
N -1.849 -0.422 -0.429
H 3.117 1.311 4.012
C 1.587 -0.190 0.088
C 0.561 -0.998 0.859
C -4.487 0.590 -2.882
H 1.834 -0.512 3.980
H 3.787 2.045 2.563
H 1.120 0.743 -0.243
C -5.317 0.777 -0.769
H -4.040 0.215 0.886
H 0.269 -2.786 -0.177
C -2.195 -0.072 -3.347
C -2.462 0.121 -4.673
H 1.863 -0.742 -0.812
C 3.549 1.095 3.031
H -6.147 1.039 -0.124
H 0.383 -2.198 2.699
H 5.573 0.911 3.297
N 2.504 0.446 2.262
H -1.705 -0.033 -5.427
N 4.782 0.311 3.110
C 0.790 -1.282 2.292
C -4.120 0.317 -0.188
C -1.254 -1.635 -0.729
C -3.763 0.520 -5.051
H -3.997 0.654 -6.100
C 2.863 0.125 0.873
O -1.606 -2.376 -1.622
H 4.606 1.388 0.590
H -1.219 -0.391 -3.017
H 3.506 -0.767 0.870
N -4.741 0.756 -4.209
C -3.227 0.142 -2.405
C -3.068 -0.019 -1.002
H 0.210 0.620 2.008
N -5.522 0.904 -2.059
H 4.743 -0.367 3.859
C 2.043 -0.759 2.937
C 3.607 1.254 0.184
H 3.051 2.188 0.277
N -0.210 -1.952 0.119
H -1.709 -0.146 0.537
N -0.220 -0.296 1.890
H 3.704 1.024 -0.876
SMILES: C[C@@H]1C[C@]2(NC(=O)Nc3ccnc4ncccc34)N[C@@H]2CN1CN

46
C14H24N4O2SSi
C 1.289 1.696 -2.194
C 0.005 -0.944 -0.407
C 1.886 -2.183 0.900
N -0.616 3.057 -3.513
C -0.175 1.880 -3.985
H -0.903 -1.499 1.464
O 3.920 -0.456 -0.548
C 3.153 -1.272 2.962
H -0.232 0.558 2.613
C 0.803 1.135 -3.369
H 2.229 0.697 1.463
H -3.450 -0.374 2.751
H 3.417 -2.240 3.390
H -3.533 1.802 -0.900
C 1.450 -0.934 0.093
H -2.924 1.294 2.516
S 2.622 -0.451 -1.137
H 1.174 -3.003 0.826
Si -2.589 -0.037 0.448
C -2.527 1.419 -0.721
H 1.169 0.199 -3.756
O 2.354 -1.144 -2.356
H -0.250 -1.900 -0.862
H 1.034 -1.661 2.872
H -0.050 1.411 1.080
H 3.091 -0.548 3.775
H -4.540 -1.173 -0.576
H -4.465 0.755 1.855
N -0.088 3.534 -2.407
H -1.930 2.245 -0.329
C 0.042 0.434 1.564
C -0.835 -0.602 0.836
H -0.641 1.554 -4.904
H -2.113 1.142 -1.693
C -3.508 -1.450 -0.359
H 2.583 1.764 -0.655
C 1.468 -0.081 1.402
N 2.296 1.154 -1.409
H 3.956 -0.967 2.292
N 0.842 2.872 -1.741
H -3.530 -2.330 0.287
C 1.843 -1.353 2.207
H -3.038 -1.739 -1.301
H -0.137 -0.172 -1.167
C -3.433 0.454 2.040
H 2.883 -2.543 0.653
SMILES: C[C@@H]1C[C@@]2(S(=O)(=O)Nc3ccnnn3)C[C@H]([Si](C)(C)C)C[C@@H]12